# Computed bonds broken and formed (gas phase, 298.15 K, bond dissociation enthalpies in kJ/mol, from a machine-learned potential, ±2 kJ/mol)

C#CC1COC(C(=O)OC)C1 + C (methane) -> COC(=O)C1CC(C)CO1 + C#C (acetylene): ΔH 25 kJ/mol
  broken: C-C in C#CC1COC(C(=O)OC)C1 513, C-H in C (methane) 438
  formed: C-C in COC(=O)C1CC(C)CO1 369, C-H in C#C (acetylene) 557